Electron affinities of radicals (calculated, isolated molecules, 298.15 K, machine-learned potential, ±2 kJ/mol):

radical: anion; electron affinity (kJ/mol)
COC(=O)c1cnc(C[O])nc1: COC(=O)c1cnc(C[O-])nc1; 213.9